Computed heats of reaction (gas phase, 298.15 K, machine-learned potential, ±0.6 kcal/mol)

{"reaction": "NC(=O)CBC1CCC1 + C → CCBC1CCC1 + NC=O", "heat_of_reaction_kcal_per_mol": 11.4}
{"reaction": "NC(=O)CBC1CCC1 + [H][H] → CCC(C)BCC(N)=O", "heat_of_reaction_kcal_per_mol": -34.1}
{"reaction": "NC(=O)CBC1CCC1 + [H][H] → CCCCBCC(N)=O", "heat_of_reaction_kcal_per_mol": -34.9}
{"reaction": "NC(=O)CBC1CCC1 + O → N + O=C(O)CBC1CCC1", "heat_of_reaction_kcal_per_mol": 0.9}